## Bond dissociation enthalpies, computed (isolated molecules, 298.15 K, machine-learned potential, ±0.019 eV)

### C=CC=CCC

bond: radicals formed | bond dissociation enthalpy (eV)
C-C: [CH2]C=CC=C + [CH3] | 3.023
C-H: C=CC=C[CH]C + [H] | 3.428
C-C: [CH]=CC=C + [CH2]C | 4.387
C-H: C=[C]C=CCC + [H] | 4.392
C-H: [CH2]CC=CC=C + [H] | 4.407
C-H: C=C[C]=CCC + [H] | 4.415
C-H: C=CC=[C]CC + [H] | 4.715
C-H: [CH]=CC=CCC + [H] | 4.845
C-C: [CH]=C + [CH]=CCC | 5.048

### C=CC=CCC#N

C-H: C=CC=C[CH]C#N + [H] | 3.329
C-C: [CH]=CC=C + [CH2]C#N | 4.113
C-C: [CH2]C=CC=C + [C]#N | 4.354
C-H: C=[C]C=CCC#N + [H] | 4.422
C-H: C=C[C]=CCC#N + [H] | 4.479
C-H: C=CC=[C]CC#N + [H] | 4.817
C-H: [CH]=CC=CCC#N + [H] | 4.862
C-C: [CH]=C + [CH]=CCC#N | 5.082

### C=CC=CCC(=O)O

C-C: [CH2]C=CC=C + O=[C]O | 3.137
C-H: C=CC=C[CH]C(=O)O + [H] | 3.370
C-C: [CH]=CC=C + [CH2]C(=O)O | 4.232
C-H: C=[C]C=CCC(=O)O + [H] | 4.360
C-H: C=C[C]=CCC(=O)O + [H] | 4.447
C-O: C=CC=CC[C]=O + [OH] | 4.731
O-H: C=CC=CCC([O])=O + [H] | 4.757
C-H: C=CC=[C]CC(=O)O + [H] | 4.783
C-H: [CH]=CC=CCC(=O)O + [H] | 4.849
C-C: [CH]=C + [CH]=CCC(=O)O | 5.041

### C=CC=CCCO

C-C: [CH2]C=CC=C + [CH2]O | 2.939
C-H: C=CC=C[CH]CO + [H] | 3.574
C-O: [CH2]CC=CC=C + [OH] | 4.141
C-H: C=CC=CC[CH]O + [H] | 4.198
C-H: C=[C]C=CCCO + [H] | 4.396
C-H: C=C[C]=CCCO + [H] | 4.445
C-C: [CH]=CC=C + [CH2]CO | 4.469
O-H: C=CC=CCC[O] + [H] | 4.600
C-H: C=CC=[C]CCO + [H] | 4.724
C-H: [CH]=CC=CCCO + [H] | 4.851
C-C: [CH]=C + [CH]=CCCO | 5.045

### C=CC=CCCl

C-Cl: [CH2]C=CC=C + [Cl] | 2.786
C-H: C=CC=C[CH]Cl + [H] | 3.435
C-C: [CH]=CC=C + [CH2]Cl | 4.344
C-H: C=[C]C=CCCl + [H] | 4.367
C-H: C=C[C]=CCCl + [H] | 4.450
C-H: C=CC=[C]CCl + [H] | 4.738
C-H: [CH]=CC=CCCl + [H] | 4.851
C-C: [CH]=C + [CH]=CCCl | 5.060

### C=CC=CF

C-H: C=[C]C=CF + [H] | 4.461
C-H: C=C[C]=CF + [H] | 4.574
C-H: [CH]=CC=CF + [H] | 4.849
C-H: C=CC=[C]F + [H] | 4.923
C-C: [CH]=C + [CH]=CF | 5.162
C-F: [CH]=CC=C + [F] | 5.394

### C=CC=CN

N-H: C=CC=C[NH] + [H] | 3.535
C-H: C=[C]C=CN + [H] | 4.284
C-N: [CH]=CC=C + [NH2] | 4.480
C-H: C=C[C]=CN + [H] | 4.572
C-H: C=CC=[C]N + [H] | 4.659
C-H: [CH]=CC=CN + [H] | 4.847
C-C: [CH]=C + [CH]=CN | 5.100

### C=CC=CNC(C)=O

C-N: C=CC=C[NH] + C[C]=O | 3.290
N-H: C=CC=C[N]C(C)=O + [H] | 3.826
C-C: C=CC=CN[C]=O + [CH3] | 3.876
C-H: C=[C]C=CNC(C)=O + [H] | 4.263
C-H: [CH2]C(=O)NC=CC=C + [H] | 4.274
C-H: C=C[C]=CNC(C)=O + [H] | 4.551
C-N: [CH]=CC=C + CC([NH])=O | 4.823
C-H: [CH]=CC=CNC(C)=O + [H] | 4.850
C-H: C=CC=[C]NC(C)=O + [H] | 4.868
C-C: [CH]=C + [CH]=CNC(C)=O | 5.092